## Calculated conformers (isolated molecules, atoms numbered as in the SMILES, hydrogens last, machine-learned potential, ±0.4 kJ/mol)

### CO[C@](O)(C[S@](C)=O)c1ccccc1

| conformer | shape | energy above the lowest (kJ/mol) |
| --- | --- | --- |
| 1 | C1-O2-C3-O4 -55°; O2-C3-O4-H18 -71°; O2-C3-C5-S6 54°; C3-C5-S6-C7 163°; O2-C3-C9-C10 39°; hydrogen bond O4-H···O8 1.83 Å | 0.00 |
| 2 | C1-O2-C3-O4 -58°; O2-C3-O4-H18 -157°; O2-C3-C5-S6 173°; C3-C5-S6-C7 81°; O2-C3-C9-C10 -132°; hydrogen bond O4-H···O8 1.79 Å | 12.79 |
| 3 | C1-O2-C3-O4 -58°; O2-C3-O4-H18 -64°; O2-C3-C5-S6 63°; C3-C5-S6-C7 -95°; O2-C3-C9-C10 -141° | 19.01 |
| 4 | C1-O2-C3-O4 46°; O2-C3-O4-H18 -161°; O2-C3-C5-S6 175°; C3-C5-S6-C7 80°; O2-C3-C9-C10 -129°; hydrogen bond O4-H···O8 1.77 Å | 21.78 |
| 5 | C1-O2-C3-O4 60°; O2-C3-O4-H18 66°; O2-C3-C5-S6 -54°; C3-C5-S6-C7 -162°; O2-C3-C9-C10 19° | 24.99 |

### CO[C@](O)(C[S@@](C)=O)c1ccccc1

| conformer | shape | energy above the lowest (kJ/mol) |
| --- | --- | --- |
| 1 | C1-O2-C3-O4 -55°; O2-C3-O4-H18 -73°; O2-C3-C5-S6 67°; C3-C5-S6-C7 -79°; O2-C3-C9-C10 -142°; hydrogen bond O4-H···O8 1.78 Å | 0.00 |
| 2 | C1-O2-C3-O4 -56°; O2-C3-O4-H18 -152°; O2-C3-C5-S6 -177°; C3-C5-S6-C7 -165°; O2-C3-C9-C10 -138°; hydrogen bond O4-H···O8 1.85 Å | 8.10 |
| 3 | C1-O2-C3-O4 52°; O2-C3-O4-H18 -156°; O2-C3-C5-S6 -175°; C3-C5-S6-C7 -167°; O2-C3-C9-C10 44°; hydrogen bond O4-H···O8 1.84 Å | 17.53 |
| 4 | C1-O2-C3-O4 -58°; O2-C3-O4-H18 -64°; O2-C3-C5-S6 180°; C3-C5-S6-C7 99°; O2-C3-C9-C10 -144° | 23.49 |
| 5 | C1-O2-C3-O4 61°; O2-C3-O4-H18 64°; O2-C3-C5-S6 -173°; C3-C5-S6-C7 96°; O2-C3-C9-C10 -148° | 27.08 |